**Enthalpies of isomers, computed (gas phase, 298.15 K)**

C15H17NO2 (±0.012 eV)

| isomer | relative enthalpy (eV) |
| --- | --- |
| C=C[C@@H](CC#N)OC/C=C\c1ccc(OC)cc1 | 0.020 |
| C=C[C@@H](CC#N)OC/C=C/c1ccc(OC)cc1 | 0.000 |

C3H9NOSi (±0.007 eV)

| isomer | relative enthalpy (eV) |
| --- | --- |
| CC/C([SiH3])=N\O | 0.024 |
| CC/C([SiH3])=N/O | 0.000 |

C13H17P (±0.01 eV)

| isomer | relative enthalpy (eV) |
| --- | --- |
| CP(C)[C@@H]1C[C@@H]1/C=C\c1ccccc1 | 0.085 |
| CP(C)[C@@H]1C[C@H]1/C=C\c1ccccc1 | 0.065 |
| CP(C)[C@@H]1C[C@@H]1/C=C/c1ccccc1 | 0.025 |
| CP(C)[C@@H]1C[C@H]1/C=C/c1ccccc1 | 0.000 |

C10H13N5O2 (±0.03 eV)

| isomer | relative enthalpy (eV) |
| --- | --- |
| O/N=C\[C@@]12CC[C@@H]1[C@@H](/N=C/c1cc[nH]n1)ON2 | 3.340 |
| OCCCO[C@@H](c1cccnn1)c1cnn[nH]1 | 1.184 |
| OCCc1ncccc1[C@@H](O)Cn1ncnn1 | 0.000 |